# Bond strengths (computed, gas phase, 298.15 K, some bonds left out, from a machine-learned potential, ±2 kJ/mol)

## NS(=O)(=O)C1CCCC2OCSCC21

bond	radicals formed	bond dissociation enthalpy (kJ/mol)
N-S	[NH2] + O=[S](=O)C1CCCC2OCSCC21	323
C-S	N[S](=O)=O + [CH]1CCCC2OCSCC12	309
N-H	[NH]S(=O)(=O)C1CCCC2OCSCC21 + [H]	448
C-H	NS(=O)(=O)[C]1CCCC2OCSCC12 + [H]	412
C-H	NS(=O)(=O)C1[CH]CCC2OCSCC21 + [H]	419
C-H	NS(=O)(=O)C1C[CH]CC2OCSCC21 + [H]	420
C-H	NS(=O)(=O)C1CC[CH]C2OCSCC21 + [H]	425
C-H	NS(=O)(=O)C1CCC[C]2OCSCC21 + [H]	404
C-H	NS(=O)(=O)C1CCCC2O[CH]SCC21 + [H]	392
C-H	NS(=O)(=O)C1CCCC2OCS[CH]C21 + [H]	397
C-H	NS(=O)(=O)C1CCCC2OCSC[C]21 + [H]	415

## NS(=O)(=O)C1CCCCC2OCCC21

bond	radicals formed	bond dissociation enthalpy (kJ/mol)
N-S	[NH2] + O=[S](=O)C1CCCCC2OCCC21	318
C-S	N[S](=O)=O + [CH]1CCCCC2OCCC12	303
N-H	[NH]S(=O)(=O)C1CCCCC2OCCC21 + [H]	443
C-H	NS(=O)(=O)[C]1CCCCC2OCCC12 + [H]	398
C-H	NS(=O)(=O)C1[CH]CCCC2OCCC21 + [H]	398
C-H	NS(=O)(=O)C1C[CH]CCC2OCCC21 + [H]	409
C-H	NS(=O)(=O)C1CC[CH]CC2OCCC21 + [H]	413
C-H	NS(=O)(=O)C1CCC[CH]C2OCCC21 + [H]	412
C-H	NS(=O)(=O)C1CCCC[C]2OCCC21 + [H]	379
C-H	NS(=O)(=O)C1CCCCC2O[CH]CC21 + [H]	392
C-H	NS(=O)(=O)C1CCCCC2OC[CH]C21 + [H]	412
C-H	NS(=O)(=O)C1CCCCC2OCC[C]21 + [H]	395

## NS(=O)(=O)C1CCCCO1

bond	radicals formed	bond dissociation enthalpy (kJ/mol)
N-S	[NH2] + O=[S](=O)C1CCCCO1	313
C-S	N[S](=O)=O + [CH]1CCCCO1	292
N-H	[NH]S(=O)(=O)C1CCCCO1 + [H]	448
C-H	NS(=O)(=O)[C]1CCCCO1 + [H]	395
C-H	NS(=O)(=O)C1C[CH]CCO1 + [H]	417
C-H	NS(=O)(=O)C1CC[CH]CO1 + [H]	419
C-H	NS(=O)(=O)C1CCC[CH]O1 + [H]	406

## NS(=O)(=O)C1CCCN1

bond	radicals formed	bond dissociation enthalpy (kJ/mol)
N-S	[NH2] + O=[S](=O)C1CCCN1	296
C-S	N[S](=O)=O + [CH]1CCCN1	289
N-H	[NH]S(=O)(=O)C1CCCN1 + [H]	443
C-H	NS(=O)(=O)[C]1CCCN1 + [H]	373
C-H	NS(=O)(=O)C1[CH]CCN1 + [H]	406
C-H	NS(=O)(=O)C1C[CH]CN1 + [H]	409
C-H	NS(=O)(=O)C1CC[CH]N1 + [H]	386
N-H	NS(=O)(=O)C1CCC[N]1 + [H]	396

## NS(=O)(=O)C1CCCO1

bond	radicals formed	bond dissociation enthalpy (kJ/mol)
N-S	[NH2] + O=[S](=O)C1CCCO1	319
C-S	N[S](=O)=O + [CH]1CCCO1	296
N-H	[NH]S(=O)(=O)C1CCCO1 + [H]	453
C-H	NS(=O)(=O)[C]1CCCO1 + [H]	398
C-H	NS(=O)(=O)C1[CH]CCO1 + [H]	411
C-H	NS(=O)(=O)C1C[CH]CO1 + [H]	413
C-H	NS(=O)(=O)C1CC[CH]O1 + [H]	400